Calculated positions (bohr), relaxed molecules. Atoms in the order of the SMILES, hydrogens last

# CC[C@H](CO)Cc1ccc(C#N)cc1

Bonds of each atom but hydrogen, with their lengths:
C1: C2 2.878, H15 2.062, H16 2.057, H17 2.056
C2: C1 2.878, C3 2.889, H18 2.064, H19 2.062
C3: C2 2.889, C4 2.869, C6 2.903, H20 2.071
C4: C3 2.869, O5 2.692, H21 2.066, H22 2.065
O5: C4 2.692, H23 1.809
C6: C3 2.903, C7 2.839, H24 2.060, H25 2.064
C7: C6 2.839, C8 2.636, C14 2.639
C8: C7 2.636, C9 2.623, H26 2.045
C9: C8 2.623, C10 2.637, H27 2.042
C10: C9 2.637, C11 2.708, C13 2.639
C11: C10 2.708, N12 2.191
N12: C11 2.191
C13: C10 2.639, C14 2.620, H28 2.040
C14: C7 2.639, C13 2.620, H29 2.046

Triple bond: C11#N12
Aromatic bonds: C7:C8, C7:C14, C8:C9, C9:C10, C10:C13, C13:C14

Angles: C1–C2–C3 114°, C2–C3–C4 113°, C2–C3–C6 110°, C4–C3–C6 111°, C3–C4–O5 108°, C3–C6–C7 113°, C6–C7–C8 121°, C6–C7–C14 120°, C8–C7–C14 119°, C7–C8–C9 121°, C8–C9–C10 120°, C9–C10–C11 120°, C9–C10–C13 120°, C11–C10–C13 120°, C10–C11–N12 180°, C10–C13–C14 120°, C7–C14–C13 121°

29
CC[C@H](CO)Cc1ccc(C#N)cc1
C 0.972 -2.908 -6.783
C -1.044 -1.957 -4.963
C 0.006 -0.856 -2.507
C 1.578 -2.752 -1.035
O -0.011 -4.815 -0.353
C -2.173 0.184 -0.895
C -1.296 1.449 1.491
C -1.417 0.200 3.809
C -0.532 1.334 6.002
C 0.496 3.760 5.895
C 1.421 4.939 8.150
N 2.179 5.891 9.972
C 0.623 5.039 3.590
C -0.270 3.879 1.417
H 2.381 -1.449 -7.157
H 1.949 -4.558 -6.039
H 0.134 -3.446 -8.582
H -2.166 -0.493 -5.889
H -2.340 -3.491 -4.496
H 1.275 0.711 -2.978
H 2.354 -1.851 0.654
H 3.159 -3.404 -2.193
H 0.988 -6.036 0.532
H -3.445 -1.368 -0.430
H -3.237 1.535 -2.036
H -2.199 -1.688 3.883
H -0.633 0.358 7.793
H 1.412 6.919 3.521
H -0.174 4.877 -0.366

# O=C[C@H](/C=C/C1CCC1)c1ccc([N+](=O)[O-])cc1

Bonds of each atom but hydrogen, with their lengths:
O1: C2 2.276
C2: O1 2.276, C3 2.876, H19 2.087
C3: C2 2.876, C4 2.840, C10 2.851, H20 2.075
C4: C3 2.840, C5 2.521, H21 2.049
C5: C4 2.521, C6 2.805, H22 2.055
C6: C5 2.805, C7 2.930, C9 2.930, H23 2.062
C7: C6 2.930, C8 2.916, H24 2.061, H25 2.055
C8: C7 2.916, C9 2.916, H26 2.058, H27 2.055
C9: C6 2.930, C8 2.916, H28 2.055, H29 2.061
C10: C3 2.851, C11 2.641, C18 2.632
C11: C10 2.641, C12 2.621, H30 2.045
C12: C11 2.621, C13 2.620, H31 2.037
C13: C12 2.620, N14 2.775, C17 2.616
N14: C13 2.775, O15 2.308, O16 2.309
O15: N14 2.308
O16: N14 2.309
C17: C13 2.616, C18 2.627, H32 2.039
C18: C10 2.632, C17 2.627, H33 2.043

Double bonds: O1=C2, C4=C5, N14=O15
Aromatic bonds: C10:C11, C10:C18, C11:C12, C12:C13, C13:C17, C17:C18

Angles: O1–C2–C3 125°, C2–C3–C4 112°, C2–C3–C10 109°, C4–C3–C10 115°, C3–C4–C5 125°, C4–C5–C6 124°, C5–C6–C7 119°, C5–C6–C9 119°, C7–C6–C9 87°, C6–C7–C8 88°, C7–C8–C9 88°, C6–C9–C8 88°, C3–C10–C11 120°, C3–C10–C18 121°, C11–C10–C18 119°, C10–C11–C12 121°, C11–C12–C13 118°, C12–C13–N14 119°, C12–C13–C17 122°, N14–C13–C17 119°, C13–N14–O15 118°, C13–N14–O16 118°, O15–N14–O16 125°, C13–C17–C18 118°, C10–C18–C17 121°

33
O=C[C@H](/C=C/C1CCC1)c1ccc([N+](=O)[O-])cc1
O 3.016 4.824 -4.867
C 2.935 5.066 -2.605
C 2.844 2.889 -0.728
C 2.907 0.366 -2.030
C 1.517 -1.639 -1.395
C 1.655 -4.129 -2.678
C -0.834 -5.401 -3.556
C 0.301 -7.973 -2.780
C 2.147 -6.518 -1.054
C 0.621 3.269 1.016
C -1.798 3.578 0.003
C -3.873 3.928 1.565
C -3.491 3.960 4.157
N -5.675 4.330 5.829
O -7.748 4.560 4.841
O -5.282 4.383 8.104
C -1.123 3.656 5.226
C 0.934 3.314 3.629
H 2.921 6.960 -1.728
H 4.568 3.112 0.405
H 4.218 0.228 -3.598
H 0.178 -1.499 0.158
H 2.997 -4.058 -4.242
H -2.387 -4.872 -2.309
H -1.410 -5.121 -5.509
H 1.291 -8.854 -4.354
H -0.946 -9.356 -1.912
H 4.086 -7.181 -0.896
H 1.358 -6.274 0.834
H -2.055 3.526 -2.025
H -5.752 4.172 0.817
H -0.917 3.690 7.254
H 2.798 3.067 4.428